Tautomers, computed (isolated molecules, 298.15 K, ±0.5 kcal/mol)

tautomer A: tautomer B; ΔH (A to B) (kcal/mol); ΔG (A to B) (kcal/mol)
- COC(=O)COC(=O)NCCN: COC(O)=COC(=O)NCCN; 28.0; 27.5
- COC(=O)COC(=O)NCCN: COC(O)=COC(O)=NCCN; 44.8; 45.0
- COC(=O)COC(=O)NCCN: COC(=O)COC(O)=NCCN; 17.5; 18.2
- C=CC(OC(=O)CCl)C1CO1: C=CC(OC(O)=CCl)C1CO1; 23.2; 23.2
- CC(C)C1CCN(N)C(=O)C1: CC(C)C1C=C(O)N(N)CC1; 21.6; 22.7
- NCNC(=O)OCC(N)=O: N=C(O)COC(O)=NCN; 28.0; 28.1
- NCNC(=O)OCC(N)=O: N=C(O)COC(=O)NCN; 12.0; 11.8
- NCNC(=O)OCC(N)=O: NCN=C(O)OC=C(N)O; 39.7; 40.1
- NCNC(=O)OCC(N)=O: NCN=C(O)OCC(N)=O; 15.7; 15.4
- CC#Cc1cc(-c2ccc(N)cc2)no1: CC#CC1=CC(=C2C=CC(=N)C=C2)NO1; 40.7; 40.7
- CC(=O)NC1CCC(Br)CC1: CC(O)=NC1CCC(Br)CC1; 14.4; 15.2
- CC(=O)NC1CCC(Br)CC1: C=C(O)NC1CCC(Br)CC1; 25.0; 25.9
- NC(=O)c1cccnc1N: N=C(O)c1cccnc1N; 14.4; 14.8
- NC(=O)c1cccnc1N: N=C1N=CC=CC1C(N)=O; 31.0; 30.7
- NC(=O)c1cccnc1N: N=C(O)C1C=CC=NC1=N; 42.3; 42.4
- NC(=O)c1cccnc1N: N=C(O)c1ccc[nH]c1=N; 29.1; 29.4
- Fc1cc(-c2ccccc2)[nH]n1: Fc1cc(-c2ccccc2)n[nH]1; 3.1; 3.1
- CN(CO)C(=O)CCCl: CN(CO)C(O)=CCCl; 21.3; 21.6
- Fc1ccc(CC=S)cc1: Fc1ccc(C=CS)cc1; -3.4; -3.7
- CC(C)(C)c1cnccc1S: CC(C)(C)c1c[nH]ccc1=S; 5.1; 5.6
- CC(C)(C)c1cnccc1S: CC(C)(C)C1C=NC=CC1=S; 22.5; 22.8
- CC(=O)ONCOC(F)(F)F: C=C(O)ONCOC(F)(F)F; 26.8; 27.3